**Conformers, calculated (gas phase, atoms numbered as in the SMILES, hydrogens last, ±0.1 kcal/mol)**

c1ccc(Oc2ccc(C3CC3)cc2)cc1

| conformer | shape | relative energy (kcal/mol) |
| --- | --- | --- |
| 1 | C3-C4-O5-C6 -20°; C4-O5-C6-C7 118°; C8-C9-C10-C11 34° | 0.00 |
| 2 | C3-C4-O5-C6 147°; C4-O5-C6-C7 139°; C8-C9-C10-C11 -148° | 0.01 |
| 3 | C3-C4-O5-C6 -41°; C4-O5-C6-C7 144°; C8-C9-C10-C11 120° | 0.74 |
| 4 | C3-C4-O5-C6 144°; C4-O5-C6-C7 -41°; C8-C9-C10-C11 120° | 0.76 |
| 5 | C3-C4-O5-C6 -46°; C4-O5-C6-C7 -35°; C8-C9-C10-C11 -75° | 0.84 |

Brc1ccc(-c2ccco2)o1

| conformer | shape | relative energy (kcal/mol) |
| --- | --- | --- |
| 1 | C4-C5-C6-C7 -179° | 0.00 |
| 2 | C4-C5-C6-C7 0° | 1.79 |

C#CCc1ccc(-c2ccc(Cl)cc2)o1

| conformer | shape | relative energy (kcal/mol) |
| --- | --- | --- |
| 1 | C2-C3-C4-C5 0°; C6-C7-C8-C9 3° | 0.00 |
| 2 | C2-C3-C4-C5 117°; C6-C7-C8-C9 -178° | 0.74 |

C#CCc1ccc(-c2ccncc2)o1

| conformer | shape | relative energy (kcal/mol) |
| --- | --- | --- |
| 1 | C2-C3-C4-C5 2°; C6-C7-C8-C9 179° | 0.00 |
| 2 | C2-C3-C4-C5 117°; C6-C7-C8-C9 -178° | 0.80 |